**Computed conformers (isolated molecules, atoms numbered as in the SMILES, hydrogens last, from a machine-learned potential, ±0.4 kJ/mol)**

NCc1cc([C@@H]2CO2)n[nH]1

| conformer | shape | energy above the lowest (kJ/mol) |
| --- | --- | --- |
| 1 | H11-N1-C2-C3 169°; N1-C2-C3-C4 152°; C4-C5-C6-C7 41° | 0.0 |
| 2 | H11-N1-C2-C3 73°; N1-C2-C3-C4 -153°; C4-C5-C6-C7 40° | 0.3 |
| 3 | H11-N1-C2-C3 -59°; N1-C2-C3-C4 88°; C4-C5-C6-C7 39° | 8.9 |
| 4 | H11-N1-C2-C3 59°; N1-C2-C3-C4 -88°; C4-C5-C6-C7 42° | 9.3 |
| 5 | H11-N1-C2-C3 -178°; N1-C2-C3-C4 21°; C4-C5-C6-C7 38° | 10.5 |

CC(=O)O/C=C/C=C/c1ccc(N)cc1

| conformer | shape | energy above the lowest (kJ/mol) |
| --- | --- | --- |
| 1 | C1-C2-O4-C5 179°; C2-O4-C5-C6 -179°; C5-C6-C7-C8 -180°; C7-C8-C9-C10 -176°; C11-C12-N13-H25 157° | 0.0 |
| 2 | C1-C2-O4-C5 -180°; C2-O4-C5-C6 177°; C5-C6-C7-C8 -33°; C7-C8-C9-C10 170°; C11-C12-N13-H25 156° | 13.1 |
| 3 | C1-C2-O4-C5 -179°; C2-O4-C5-C6 11°; C5-C6-C7-C8 -179°; C7-C8-C9-C10 4°; C11-C12-N13-H25 -157° | 14.3 |
| 4 | C1-C2-O4-C5 5°; C2-O4-C5-C6 -147°; C5-C6-C7-C8 -179°; C7-C8-C9-C10 4°; C11-C12-N13-H25 27° | 27.2 |

CC(=O)O/C=C\C=C/c1ccc(N)cc1

| conformer | shape | energy above the lowest (kJ/mol) |
| --- | --- | --- |
| 1 | C1-C2-O4-C5 -178°; C2-O4-C5-C6 -179°; C5-C6-C7-C8 174°; C7-C8-C9-C10 146°; C11-C12-N13-H25 27° | 0.0 |
| 2 | C1-C2-O4-C5 -179°; C2-O4-C5-C6 -178°; C5-C6-C7-C8 172°; C7-C8-C9-C10 147°; C11-C12-N13-H25 -27° | 0.0 |
| 3 | C1-C2-O4-C5 179°; C2-O4-C5-C6 179°; C5-C6-C7-C8 174°; C7-C8-C9-C10 144°; C11-C12-N13-H25 -157° | 0.0 |
| 4 | C1-C2-O4-C5 178°; C2-O4-C5-C6 -151°; C5-C6-C7-C8 41°; C7-C8-C9-C10 -155°; C11-C12-N13-H25 -158° | 6.0 |

Oc1ccc2cc(Br)oc2c1

| conformer | shape | energy above the lowest (kJ/mol) |
| --- | --- | --- |
| 1 | H12-O1-C2-C3 1° | 0.0 |
| 2 | H12-O1-C2-C3 -179° | 0.1 |

CO[P@@](C)(=O)OC[N+](=O)[O-]

| conformer | shape | energy above the lowest (kJ/mol) |
| --- | --- | --- |
| 1 | C1-O2-P3-C4 -175°; O2-P3-O6-C7 -137°; P3-O6-C7-N8 -89°; O6-C7-N8-O9 16° | 0.0 |
| 2 | C1-O2-P3-C4 -160°; O2-P3-O6-C7 -126°; P3-O6-C7-N8 91°; O6-C7-N8-O9 -14° | 1.2 |
| 3 | C1-O2-P3-C4 -89°; O2-P3-O6-C7 -128°; P3-O6-C7-N8 -88°; O6-C7-N8-O9 -168° | 8.1 |
| 4 | C1-O2-P3-C4 56°; O2-P3-O6-C7 -128°; P3-O6-C7-N8 -90°; O6-C7-N8-O9 -168° | 12.2 |

CN(C)[SiH2]CO

| conformer | shape | energy above the lowest (kJ/mol) |
| --- | --- | --- |
| 1 | C1-N2-Si4-C5 -150°; N2-Si4-C5-O6 45°; Si4-C5-O6-H17 -30° | 0.0 |
| 2 | C1-N2-Si4-C5 -155°; N2-Si4-C5-O6 -70°; Si4-C5-O6-H17 -176° | 4.3 |
| 3 | C1-N2-Si4-C5 47°; N2-Si4-C5-O6 -78°; Si4-C5-O6-H17 -53° | 5.0 |
| 4 | C1-N2-Si4-C5 -78°; N2-Si4-C5-O6 62°; Si4-C5-O6-H17 62° | 5.1 |